Enthalpies of isomers of C7H11NO3 (computed, isolated molecules, 298.15 K, ±0.2 kcal/mol):

isomer: ΔH relative to the lowest isomer listed (kcal/mol)
O=C[C@@H]1CCC[C@H]([N+](=O)[O-])C1: 0.3
O=C[C@@H]1CCC[C@@H]([N+](=O)[O-])C1: 0.0